Conformers, computed (isolated molecules, atoms numbered as in the SMILES, hydrogens last, machine-learned potential, ±0.4 kJ/mol):

COC(=O)c1sc(O[C@@H](C)N)nc1Cl:

conformer	shape	relative energy (kJ/mol)
1	C1-O2-C3-O4 0°; O2-C3-C5-S6 1°; S6-C7-O8-C9 180°; C7-O8-C9-C10 81°; O8-C9-N11-H22 60°	0.0
2	C1-O2-C3-O4 0°; O2-C3-C5-S6 -180°; S6-C7-O8-C9 180°; C7-O8-C9-C10 81°; O8-C9-N11-H22 60°	0.4
3	C1-O2-C3-O4 0°; O2-C3-C5-S6 0°; S6-C7-O8-C9 179°; C7-O8-C9-C10 -70°; O8-C9-N11-H22 58°	1.9
4	C1-O2-C3-O4 0°; O2-C3-C5-S6 -180°; S6-C7-O8-C9 177°; C7-O8-C9-C10 -68°; O8-C9-N11-H22 58°	2.6

c1ccc([C@@H]2COOO2)cc1:

conformer	shape	relative energy (kJ/mol)
1	C3-C4-C5-C6 61°	0.0
2	C3-C4-C5-C6 72°	1.4

CC(=O)OCN(C)/C=C/C=O:

conformer	shape	relative energy (kJ/mol)
1	C1-C2-O4-C5 176°; C2-O4-C5-N6 -88°; O4-C5-N6-C7 -68°; C5-N6-C8-C9 -164°; C8-C9-C10-O11 -180°	0.0
2	C1-C2-O4-C5 179°; C2-O4-C5-N6 -88°; O4-C5-N6-C7 87°; C5-N6-C8-C9 166°; C8-C9-C10-O11 180°	0.9
3	C1-C2-O4-C5 -180°; C2-O4-C5-N6 -178°; O4-C5-N6-C7 71°; C5-N6-C8-C9 162°; C8-C9-C10-O11 180°	4.8
4	C1-C2-O4-C5 180°; C2-O4-C5-N6 -87°; O4-C5-N6-C7 88°; C5-N6-C8-C9 169°; C8-C9-C10-O11 -2°	5.7
5	C1-C2-O4-C5 180°; C2-O4-C5-N6 -85°; O4-C5-N6-C7 89°; C5-N6-C8-C9 167°; C8-C9-C10-O11 -3°	5.8

CC(=O)OCN(C)/C=C\C=O:

conformer	shape	relative energy (kJ/mol)
1	C1-C2-O4-C5 179°; C2-O4-C5-N6 -85°; O4-C5-N6-C7 93°; C5-N6-C8-C9 168°; C8-C9-C10-O11 178°	0.0
2	C1-C2-O4-C5 -174°; C2-O4-C5-N6 83°; O4-C5-N6-C7 77°; C5-N6-C8-C9 164°; C8-C9-C10-O11 -14°	0.0
3	C1-C2-O4-C5 -178°; C2-O4-C5-N6 -82°; O4-C5-N6-C7 100°; C5-N6-C8-C9 -14°; C8-C9-C10-O11 -16°	3.0
4	C1-C2-O4-C5 179°; C2-O4-C5-N6 179°; O4-C5-N6-C7 -75°; C5-N6-C8-C9 -163°; C8-C9-C10-O11 -179°	4.2
5	C1-C2-O4-C5 179°; C2-O4-C5-N6 176°; O4-C5-N6-C7 -73°; C5-N6-C8-C9 180°; C8-C9-C10-O11 -15°	4.9

Cc1ccc(CC(=O)NCCC#N)cc1:

conformer	shape	relative energy (kJ/mol)
1	C4-C5-C6-C7 -74°; C5-C6-C7-O8 173°; C6-C7-N9-C10 173°; C7-N9-C10-C11 -70°; N9-C10-C11-C12 -56°	0.0
2	C4-C5-C6-C7 -103°; C5-C6-C7-O8 -173°; C6-C7-N9-C10 -174°; C7-N9-C10-C11 72°; N9-C10-C11-C12 57°	0.1
3	C4-C5-C6-C7 105°; C5-C6-C7-O8 175°; C6-C7-N9-C10 172°; C7-N9-C10-C11 -69°; N9-C10-C11-C12 -55°	0.2
4	C4-C5-C6-C7 -82°; C5-C6-C7-O8 83°; C6-C7-N9-C10 164°; C7-N9-C10-C11 -76°; N9-C10-C11-C12 -59°	6.3

COCNS(C)(=O)=O:

conformer	shape	relative energy (kJ/mol)
1	C1-O2-C3-N4 -180°; O2-C3-N4-S5 77°; C3-N4-S5-C6 -73°	0.0
2	C1-O2-C3-N4 -72°; O2-C3-N4-S5 97°; C3-N4-S5-C6 115°	1.2
3	C1-O2-C3-N4 -69°; O2-C3-N4-S5 -88°; C3-N4-S5-C6 87°	2.7